Computed enthalpies of isomers (gas phase, 298.15 K)

**C5H10N2O2 (±0.8 kJ/mol)**

isomer: enthalpy above the lowest of these (kJ/mol)
NCC/C=N/CC(=O)O: 0.0
NCC/C=N\CC(=O)O: 6.7

**C7H12O2S (±0.8 kJ/mol)**

CO[C@@H]1C[C@@H](S)CCC1=O: 0.0
CO[C@@H]1C[C@H](S)CCC1=O: 3.5

**C9H11NOS (±2 kJ/mol)**

CC(=O)SCc1ccc(N)cc1: 0.0
Nc1ccc(CC(=O)CS)cc1: 31.5
CC(=O)c1cccc(NCS)c1: 40.1
Nc1ccc(CO/C=C\S)cc1: 125.0
COc1ccc(C/N=C\S)cc1: 137.8
NCC(=S)COc1ccccc1: 144.6
Cc1ccc(C/C(S)=N/O)cc1: 159.8
NC/C=C/[C@@H](C=O)c1cccs1: 161.4
COc1ccc([C@@H]2N[C@H]2S)cc1: 183.5
C[S@@](=O)[C@@H]1C[C@H]1c1ccncc1: 196.9
C[S@@](=O)[C@H]1C=C[C@@H](CC#N)C=C1: 203.1
C=C[C@@H](S/C=C\C#CC)C(N)=O: 248.4

**C12H14O (±2 kJ/mol)**

CC(=O)CC/C=C/c1ccccc1: 0.0
C/C=C/[C@@H](C=O)c1ccc(C)cc1: 27.9
C/C=C/[C@@H](C=O)Cc1ccccc1: 32.2
C[C@@H](C=O)/C=C/Cc1ccccc1: 34.1
C=C/C=C/Cc1ccc(OC)cc1: 99.7
C=CCC/C=C\Oc1ccccc1: 109.4
C(=C/[C@@H]1CO1)/CCc1ccccc1: 129.1
C(=C\C[C@@H]1CO1)/Cc1ccccc1: 132.4

**C7H12N2O (±0.8 kJ/mol)**

CC(C)[C@@]1(C#N)CN[C@@H]1O: 0.0
CC(C)[C@@]1(C#N)CN[C@H]1O: 6.4

**C12H19ClF3N3O3S (±1.4 kJ/mol)**

CC(=O)N[C@@H]1C[C@@H](C)[C@]2(OC(F)(F)F)[C@@H](N[C@H](Cl)N2CCO)S1: 0.0
CC(=O)N[C@@H]1C[C@@H](C)[C@@]2(OC(F)(F)F)[C@@H](N[C@@H](Cl)N2CCO)S1: 7.6
CC(=O)N[C@@H]1C[C@@H](C)[C@]2(OC(F)(F)F)[C@H](N[C@H](Cl)N2CCO)S1: 12.9
CC(=O)N[C@@H]1C[C@H](C)[C@@]2(OC(F)(F)F)[C@@H](N[C@@H](Cl)N2CCO)S1: 28.7

**C10H15N3OS3 (±1.1 kJ/mol)**

CC(=O)[C@@]1(NCc2cnsn2)CSC[C@@H](S)C1: 0.0
CC(=O)[C@@]1(NCc2cnsn2)CSC[C@H](S)C1: 0.4

**C19H25NO3S (±4 kJ/mol)**

O=C(N[C@@H]1CCCC[C@@H]2OCOC[C@@H]21)[C@@H]1SCCc2ccccc21: 0.0
C[C@@]1(CCO)c2sccc2CC[C@H]1[C@@](N)(CO)Oc1ccccc1: 67.4
CC(=O)[C@@H]1OCC[C@](NC(=O)c2cccc3c2CC3)(C(C)C)[C@@H]1S: 73.6
O=Cc1coc(OCCCNc2ccc(CCC3CCCC3)s2)c1: 172.8
C#C[C@@H](O)[C@H]1SCCC[C@H]1C(=O)c1c(OCC)cncc1C(C)C: 238.4